## Computed enthalpies of isomers of C8H8O5S (isolated molecules, 298.15 K, ±0.6 kcal/mol)

isomer,enthalpy above the lowest of these (kcal/mol)
CS(=O)(=O)Oc1ccc(C(=O)O)cc1,0.0
CS(=O)(=O)C(=O)CC(=O)c1ccco1,42.5
CS(=O)(=O)c1ccc(C(=O)OO)cc1,65.3